## Computed isomers (isolated molecules, 298.15 K)

### C9H11NO3 (±1 kJ/mol)

| isomer | enthalpy above the lowest of these (kJ/mol) |
| --- | --- |
| C=C(CO/C=C/CC#N)C(=O)OC | 1.2 |
| C=C(CO/C=C\CC#N)C(=O)OC | 0.0 |

### C8H16N4O2 (±1 kJ/mol)

| isomer | enthalpy above the lowest of these (kJ/mol) |
| --- | --- |
| CC(C)(C)[C@H](N)[C@@H](O)c1nc(N)no1 | 2.6 |
| CC(C)(C)[C@H](N)[C@H](O)c1nc(N)no1 | 0.0 |

### C13H16N6O3S (±1.4 kJ/mol)

| isomer | enthalpy above the lowest of these (kJ/mol) |
| --- | --- |
| O=S(=O)(N[C@]1(CO)C[C@H]2Nc3cc[nH]c3[C@@H]2C1)c1cncnn1 | 75.7 |
| O=S(=O)(N[C@]1(CO)C[C@@H]2Nc3cc[nH]c3[C@H]2C1)c1cncnn1 | 73.5 |
| O=S(=O)(N[C@]1(CO)C[C@H]2Nc3cc[nH]c3[C@H]2C1)c1cncnn1 | 22.4 |
| O=S(=O)(N[C@@]1(CO)C[C@H]2Nc3cc[nH]c3[C@H]2C1)c1cncnn1 | 0.0 |

### C5H9ClS (±0.7 kJ/mol)

| isomer | enthalpy above the lowest of these (kJ/mol) |
| --- | --- |
| C[C@H]1CCS[C@H]1Cl | 0.4 |
| C[C@H]1CCS[C@@H]1Cl | 0.0 |

### C10H11Cl (±0.9 kJ/mol)

| isomer | enthalpy above the lowest of these (kJ/mol) |
| --- | --- |
| C[C@H]1C[C@H]1c1ccc(Cl)cc1 | 4.5 |
| C[C@H]1C[C@@H]1c1ccc(Cl)cc1 | 0.0 |

### C7H17NO4S2 (±3 kJ/mol)

| isomer | enthalpy above the lowest of these (kJ/mol) |
| --- | --- |
| CC(C)(C)CS(=O)(=O)NCS(C)(=O)=O | 4.2 |
| CC(C)(C)CNS(=O)(=O)CS(C)(=O)=O | 0.0 |

### C10H19NO (±0.9 kJ/mol)

| isomer | enthalpy above the lowest of these (kJ/mol) |
| --- | --- |
| CCO[C@H]1NCCC[C@@H]2CC[C@@H]21 | 7.0 |
| CCO[C@H]1NCCC[C@@H]2CC[C@H]21 | 5.4 |
| CCO[C@H]1NCCC[C@H]2CC[C@@H]21 | 0.3 |
| CCO[C@H]1NCCC[C@H]2CC[C@H]21 | 0.0 |

### C12H23N3O3S2 (±1.3 kJ/mol)

| isomer | enthalpy above the lowest of these (kJ/mol) |
| --- | --- |
| CC(C)[C@](C(N)=O)(N(C)[C@]12CC[C@@H]1CSC2)S(N)(=O)=O | 112.8 |
| CC(C)[C@](C(N)=O)(N(C)[C@@]12CC[C@H]1CSC2)S(N)(=O)=O | 99.7 |
| CC(C)[C@](C(N)=O)(N(C)[C@@]12CC[C@@H]1CSC2)S(N)(=O)=O | 5.0 |
| CC(C)[C@](C(N)=O)(N(C)[C@]12CC[C@H]1CSC2)S(N)(=O)=O | 0.0 |